Computed vibrations (isolated molecules, harmonic)

C[P@@](CS(=O)(=O)c1cccnc1)c1c[nH]cn1, C10H12N3O2PS

Frequencies (harmonic, cm-1): 19, 54, 63, 87, 89, 127, 143, 167, 182, 201, 226, 252, 281, 312, 334, 360, 402, 421, 440, 460, 535, 542, 570, 624, 649, 694, 708, 711, 717, 747, 786, 795, 818, 822, 848, 907, 918, 944, 952, 959, 984, 1010, 1040, 1052, 1094, 1119, 1123, 1130, 1135, 1185, 1208, 1216, 1220, 1235, 1264, 1320, 1332, 1354, 1374, 1410, 1447, 1452, 1468, 1479, 1501, 1527, 1553, 1621, 1622, 3034, 3043, 3112, 3127, 3131, 3173, 3200, 3202, 3215, 3258, 3278, 3674
Zero-point energy: 573 kJ/mol
Entropy at 298.15 K (vibrations below 60 cm^-1 counted as 60): 534.4 J/(mol K)
Rotational constants (GHz): 0.496, 0.459, 0.294

CC(C)CC(=N)OCN(C)C, C8H18N2O

Frequencies (harmonic, cm-1): 25, 47, 58, 68, 142, 148, 221, 233, 241, 242, 256, 261, 310, 370, 393, 416, 426, 453, 560, 606, 721, 841, 857, 861, 891, 933, 943, 952, 982, 995, 1044, 1077, 1103, 1120, 1124, 1132, 1156, 1195, 1203, 1238, 1249, 1306, 1354, 1358, 1367, 1374, 1384, 1409, 1425, 1444, 1448, 1472, 1486, 1489, 1493, 1500, 1501, 1508, 1510, 1513, 1515, 1530, 1692, 2988, 2991, 3023, 3028, 3031, 3047, 3074, 3081, 3082, 3098, 3101, 3107, 3113, 3117, 3123, 3126, 3135, 3510
Zero-point energy: 688 kJ/mol
Entropy at 298.15 K (vibrations below 60 cm^-1 counted as 60): 481.5 J/(mol K)
Rotational constants (GHz): 1.898, 0.544, 0.487